## Reaction energies (computed, gas phase, 298.15 K, ±0.04 eV)

reaction	type	heat of reaction (eV)	Gibbs energy of reaction (eV)
CN(C)C=Cc1cccc(Cl)c1 + water, O -> CN(C)C(O)Cc1cccc(Cl)c1	addition of water to the C=C bond	-0.286	0.228
CN(C)C=Cc1cccc(Cl)c1 + 1,3-butadiene, C=CC=C -> CN(C)C1CC=CCC1c1cccc(Cl)c1	Diels-Alder reaction with 1,3-butadiene	-1.321	-0.659
CN(C)c1cccc(C=CCC#N)c1 + bromine, BrBr -> CN(C)c1cccc(C(Br)C(Br)CC#N)c1	addition of bromine to the C=C bond	-1.109	-0.571
CN(C)c1cccc(C=CCC#N)c1 + water, O -> CN(C)c1cccc(C=CCC(N)=O)c1	addition of water to the C≡N bond	-0.776	-0.293